## Deprotonation enthalpies (computed, isolated molecules, 298.15 K, ±0.6 kcal/mol)

### CCc1cc(C)cc(OC(C)=O)c1

ion formed	atom	deprotonation enthalpy (kcal/mol)
[CH2-]C(=O)Oc1cc(C)cc(CC)c1	C	362.9

### OCC=CC1CC1CCl

ion formed	atom	deprotonation enthalpy (kcal/mol)
[O-]CC=CC1CC1CCl	O	370.3

### Cc1ccc(C(O)C=CC(=O)C2CCC2)cc1

ion formed	atom	deprotonation enthalpy (kcal/mol)
Cc1ccc(C(O)C=CC(=O)[C-]2CCC2)cc1	C	350.1
Cc1ccc(C([O-])C=CC(=O)C2CCC2)cc1	O	356.6

### COC(=O)C1CC(C2CC2)CO1

ion formed	atom	deprotonation enthalpy (kcal/mol)
COC(=O)[C-]1CC(C2CC2)CO1	C	374.2

### CCc1cc(S(C)(=O)=O)cc(CN)n1

ion formed	atom	deprotonation enthalpy (kcal/mol)
[CH2-]S(=O)(=O)c1cc(CC)nc(CN)c1	C	356.1
CCc1cc(S(C)(=O)=O)cc(C[NH-])n1	N	378.2

### NCNc1cccc(C(F)(F)F)c1

ion formed	atom	deprotonation enthalpy (kcal/mol)
NC[N-]c1cccc(C(F)(F)F)c1	N	352.7
[NH-]CNc1cccc(C(F)(F)F)c1	N	377.2

### C#Cc1cnc(SC)nc1

ion formed	atom	deprotonation enthalpy (kcal/mol)
[C-]#Cc1cnc(SC)nc1	C	362.3

### CC(=O)OCC=Cc1cccc(C(=O)O)c1

ion formed	atom	deprotonation enthalpy (kcal/mol)
CC(=O)OCC=Cc1cccc(C(=O)[O-])c1	O	337.0
[CH2-]C(=O)OCC=Cc1cccc(C(=O)O)c1	C	366.4